Vibrations, computed (gas phase, harmonic)

CO[C@H]1CCN[C@H](Cc2nn[nH]n2)[C@@H]1N, C8H16N6O

Frequencies (harmonic, cm-1): 40, 49, 63, 81, 111, 144, 206, 219, 238, 274, 283, 296, 328, 348, 368, 413, 455, 522, 551, 596, 636, 700, 727, 740, 773, 814, 858, 864, 907, 924, 955, 984, 994, 1034, 1042, 1066, 1085, 1094, 1124, 1130, 1139, 1148, 1170, 1182, 1185, 1190, 1218, 1229, 1258, 1265, 1275, 1324, 1334, 1348, 1361, 1377, 1382, 1392, 1401, 1411, 1428, 1473, 1476, 1484, 1495, 1498, 1505, 1516, 1522, 1551, 1674, 2956, 2999, 3001, 3044, 3046, 3056, 3062, 3070, 3087, 3098, 3131, 3135, 3479, 3484, 3562, 3662
Zero-point energy: 700.5 kJ/mol
Entropy at 298.15 K (vibrations below 60 cm^-1 counted as 60): 494.9 J/(mol K)
Rotational constants (GHz): 1.100, 0.368, 0.337

C#C/C=C\CO[C@H](C=C)c1ccc([N+](=O)[O-])cc1, C14H13NO3

Frequencies (harmonic, cm-1): 10, 21, 38, 52, 68, 71, 114, 127, 150, 185, 209, 235, 262, 308, 321, 350, 380, 410, 417, 462, 523, 532, 546, 590, 616, 635, 638, 656, 674, 707, 720, 768, 772, 847, 852, 870, 881, 916, 948, 952, 980, 986, 995, 999, 1014, 1024, 1035, 1100, 1108, 1118, 1132, 1156, 1194, 1224, 1241, 1287, 1307, 1321, 1339, 1357, 1372, 1384, 1386, 1434, 1446, 1452, 1502, 1531, 1585, 1647, 1656, 1667, 1692, 2157, 2990, 3038, 3100, 3157, 3168, 3170, 3186, 3186, 3197, 3232, 3234, 3258, 3457
Zero-point energy: 628.3 kJ/mol
Entropy at 298.15 K (vibrations below 60 cm^-1 counted as 60): 559.5 J/(mol K)
Rotational constants (GHz): 0.590, 0.277, 0.209

Nc1ccc2ccc(CO)cc2n1, C10H10N2O

Frequencies (harmonic, cm-1): 39, 96, 121, 185, 228, 295, 311, 327, 360, 386, 420, 458, 475, 479, 525, 552, 636, 645, 696, 726, 787, 795, 803, 821, 851, 910, 964, 966, 974, 988, 991, 1069, 1120, 1143, 1162, 1199, 1212, 1231, 1274, 1309, 1358, 1374, 1396, 1418, 1426, 1478, 1498, 1514, 1557, 1616, 1638, 1670, 1675, 3031, 3096, 3172, 3178, 3185, 3196, 3198, 3582, 3702, 3836
Zero-point energy: 486.4 kJ/mol
Entropy at 298.15 K (vibrations below 60 cm^-1 counted as 60): 425.9 J/(mol K)
Rotational constants (GHz): 2.119, 0.455, 0.383

C#CC[C@H]1N[C@H]1c1ccc(N)cc1, C11H12N2

Frequencies (harmonic, cm-1): 24, 35, 80, 119, 173, 196, 270, 309, 333, 346, 371, 390, 416, 478, 508, 529, 595, 635, 639, 650, 651, 723, 761, 820, 832, 843, 850, 919, 935, 952, 960, 978, 982, 1026, 1034, 1092, 1112, 1142, 1166, 1183, 1197, 1222, 1266, 1284, 1302, 1322, 1332, 1352, 1416, 1463, 1475, 1479, 1564, 1632, 1658, 1676, 2175, 3053, 3100, 3133, 3150, 3167, 3170, 3184, 3203, 3465, 3532, 3566, 3668
Zero-point energy: 539.9 kJ/mol
Entropy at 298.15 K (vibrations below 60 cm^-1 counted as 60): 452.6 J/(mol K)
Rotational constants (GHz): 1.307, 0.526, 0.434